# Calculated geometry (isolated molecules, Å, at the energy minimum)

13
C3H8SSi
C -0.232 0.992 -0.454
H 1.307 -1.825 -0.152
H -2.256 0.207 1.257
C 0.851 0.264 -0.138
H -0.208 -1.427 0.663
H 1.338 -1.087 1.447
S 2.454 0.923 -0.474
H -0.064 1.966 -0.906
Si -1.985 0.456 -0.175
C 0.814 -1.095 0.491
H -2.882 1.525 -0.649
H -2.298 -0.789 -0.907
H 3.160 -0.110 -0.003

Structure: C/C(S)=C\[SiH3]

20
C9H9ClS
C 1.874 -1.333 2.531
H -3.133 2.241 -0.862
S 2.604 -0.621 -0.040
H 2.658 -0.697 2.946
C -0.169 -0.165 -1.450
H 0.626 -0.871 -1.642
C -1.884 1.273 -2.310
Cl -2.708 1.981 -3.657
C -0.552 0.129 -0.137
C -2.301 1.571 -1.019
C -1.638 0.992 0.052
C -0.827 0.404 -2.533
H -0.530 0.166 -3.544
H 2.293 -2.330 2.399
H 1.059 -1.388 3.249
C 0.099 -0.436 1.047
H 3.650 -0.800 0.773
H -1.963 1.219 1.059
H -0.542 -0.549 1.914
C 1.385 -0.784 1.225

Structure: C/C(S)=C/c1ccc(Cl)cc1

20
C9H9FS
S -0.380 2.504 -0.788
H -1.887 0.522 -0.165
C 0.515 -1.522 1.069
H 0.262 3.513 -1.386
C -0.062 -0.549 0.243
C -0.185 -2.085 2.125
H 1.535 -1.831 0.884
H 1.076 1.967 -3.351
H 2.269 2.496 -2.169
C -1.488 -1.675 2.343
H 1.494 -0.658 -1.258
H -3.135 -0.464 1.727
C 0.722 1.250 -1.363
C 1.643 1.656 -2.473
H 0.260 -2.827 2.771
F -2.177 -2.215 3.362
C -1.389 -0.181 0.487
C -2.108 -0.739 1.538
C 0.746 0.011 -0.844
H 2.290 0.827 -2.752

Structure: C/C(S)=C/c1ccc(F)cc1

22
C9H11NS
C 1.361 0.572 -0.764
H 3.990 -2.362 -1.044
C -0.897 1.268 -0.067
C 0.085 0.211 -0.315
C 2.076 -1.732 -0.821
C -1.897 1.308 0.829
H 0.566 -3.157 -0.278
H -3.844 2.203 0.749
H -3.011 0.697 2.760
S -2.231 -0.021 1.945
H -2.769 2.918 1.946
C 2.342 -0.373 -1.009
C -0.176 -1.153 -0.154
H -1.161 -1.486 0.138
C -2.810 2.492 0.942
H -0.776 2.162 -0.670
H 2.922 -3.563 -0.627
N 3.043 -2.694 -1.121
C 0.801 -2.108 -0.401
H -2.523 3.261 0.228
H 1.589 1.620 -0.914
H 3.320 -0.062 -1.352

Structure: C/C(S)=C/c1ccc(N)cc1